Computed bond dissociation enthalpy by substituent (gas phase, 298.15 K, machine-learned potential, ±0.4 kcal/mol)

substituent     molecule            product                     bond dissociation enthalpy (kcal/mol)
ethynyl         C#CC1CSCS1          C#C[C]1CSCS1 + [H]          81.1
4-fluorophenyl  Fc1ccc(C2CSCS2)cc1  Fc1ccc([C]2CSCS2)cc1 + [H]  81.9
tert-butyl      CC(C)(C)C1CSCS1     CC(C)(C)[C]1CSCS1 + [H]     90.5
chloromethyl    ClCC1CSCS1          ClC[C]1CSCS1 + [H]          91.3
isopropenyl     C=C(C)C1CSCS1       C=C(C)[C]1CSCS1 + [H]       80.4